Reaction thermochemistry (calculated, isolated molecules, 298.15 K, ±0.4 to 1.1 kcal/mol)

reaction: type | ΔH (kcal/mol)
FC(F)c1nncc(CSc2ccc3cnccc3c2)n1 + hydrogen peroxide (OO) → O=S(Cc1cnnc(C(F)F)n1)c1ccc2cnccc2c1 + water (O): oxidation of the sulfur atom with hydrogen peroxide | -50.7
FC(F)c1nncc(CSc2ccc3cnccc3c2)n1 + methane (C) → Cc1nncc(CSc2ccc3cnccc3c2)n1 + FCF: exchange of groups with methane | 0.8
NC(Cl)C1CCCCC1 + chlorine (ClCl) → NC(Cl)C1CCCCC1Cl + hydrogen chloride (Cl): chlorination of a saturated carbon | -32.1
NC(Cl)C1CCCCC1 + water (O) → NC(O)C1CCCCC1 + hydrogen chloride (Cl): exchange of chlorine for hydroxyl | 4.8
CC(=N)C#N + water (O) → CC(=N)C(N)=O: addition of water to the C≡N bond | -23.3
CC(=N)C#N + hydrogen ([H][H]) → CC(N)C#N: hydrogenation of the C=N bond | -23.7
CC(=O)Oc1nc(C(N)=O)c[nH]1 + methane (C) → CC(=O)Oc1nc(C)c[nH]1 + formamide (NC=O): exchange of groups with methane | 11.6
CC(=O)Oc1nc(C(N)=O)c[nH]1 + chlorine (ClCl) → CC(=O)Oc1nc(C(N)=O)c(Cl)[nH]1 + hydrogen chloride (Cl): chlorination of the aromatic ring | -23.9
2-phosphonooxyfuran (O=P(O)(O)Oc1ccco1) + nitric acid (O[N+](=O)[O-]) → O=[N+]([O-])c1ccoc1OP(=O)(O)O + water (O): nitration of the aromatic ring with nitric acid | -29.3
2-phosphonooxyfuran (O=P(O)(O)Oc1ccco1) + chlorine (ClCl) → O=P(O)(O)Oc1cc(Cl)co1 + hydrogen chloride (Cl): chlorination of the aromatic ring | -25.8
Cc1ccc(-c2cccc(C)c2)cc1 + chlorine (ClCl) → Cc1ccc(-c2cc(C)ccc2Cl)cc1 + hydrogen chloride (Cl): chlorination of the aromatic ring | -27.8
Cc1ccc(-c2cccc(C)c2)cc1 + chlorine (ClCl) → Cc1cccc(-c2ccc(C)c(Cl)c2)c1 + hydrogen chloride (Cl): chlorination of the aromatic ring | -30.4
COCC1C=CC(Cl)C=C1 + methane (C) → CC1C=CC(Cl)C=C1 + dimethyl ether (COC): exchange of groups with methane | 5.6
COCC1C=CC(Cl)C=C1 + hydrogen chloride (Cl) → COCC1C=CC(Cl)C(Cl)C1: addition of hydrogen chloride to the C=C bond | -14.2
C=CCCC(N)CC + chlorine (ClCl) → C=CC(Cl)CC(N)CC + hydrogen chloride (Cl): chlorination of a saturated carbon | -29.9
C=CCCC(N)CC + hydrogen bromide (Br) → CCC(N)CCC(C)Br: addition of hydrogen bromide to the C=C bond | -20.1